**Vibrations (calculated, gas phase, harmonic)**

N#CC=[N+]=[N-], C2HN3

Frequencies (harmonic, cm-1): 156, 358, 385, 489, 518, 626, 992, 1186, 1389, 2159, 2271, 3271
Zero-point energy: 82.6 kJ/mol
Entropy at 298.15 K (vibrations below 60 cm^-1 counted as 60): 292.3 J/(mol K)
Rotational constants (GHz): 29.065, 3.030, 2.744

N#Cc1ccc(C=[N+]=[N-])cc1, C8H5N3

Frequencies (harmonic, cm-1): 60, 103, 116, 162, 250, 330, 383, 407, 430, 506, 521, 545, 554, 581, 653, 730, 747, 842, 844, 854, 970, 984, 1035, 1134, 1168, 1198, 1231, 1232, 1310, 1342, 1416, 1460, 1551, 1601, 1655, 2126, 2278, 3184, 3188, 3210, 3211, 3250
Zero-point energy: 295.2 kJ/mol
Entropy at 298.15 K (vibrations below 60 cm^-1 counted as 60): 397.7 J/(mol K)
Rotational constants (GHz): 4.118, 0.548, 0.484